## Conformers (calculated, gas phase, atoms numbered as in the SMILES, hydrogens last, ±0.1 kcal/mol)

### CNCOc1c(O)cc(F)cc1O

conformer: shape | energy above the lowest (kcal/mol)
1: C1-N2-C3-O4 77°; N2-C3-O4-C5 89°; C3-O4-C5-C6 116°; C5-C6-O7-H20 5°; C11-C12-O13-H23 -164°; hydrogen bond O13-H···N2 1.77 Å | 0.00
2: C1-N2-C3-O4 -170°; N2-C3-O4-C5 92°; C3-O4-C5-C6 -64°; C5-C6-O7-H20 10°; C11-C12-O13-H23 -175°; hydrogen bond O7-H···N2 1.76 Å | 0.59
3: C1-N2-C3-O4 -67°; N2-C3-O4-C5 -81°; C3-O4-C5-C6 -85°; C5-C6-O7-H20 -11°; C11-C12-O13-H23 -173° | 2.04
4: C1-N2-C3-O4 62°; N2-C3-O4-C5 -171°; C3-O4-C5-C6 -92°; C5-C6-O7-H20 -10°; C11-C12-O13-H23 -171° | 2.45
5: C1-N2-C3-O4 -61°; N2-C3-O4-C5 -113°; C3-O4-C5-C6 -127°; C5-C6-O7-H20 -2°; C11-C12-O13-H23 -1° | 3.84

### CNCOc1cc(Br)cc([N+](=O)[O-])c1

1: C1-N2-C3-O4 -55°; N2-C3-O4-C5 -70°; C3-O4-C5-C6 170°; C9-C10-N11-O12 -177° | 0.00
2: C1-N2-C3-O4 63°; N2-C3-O4-C5 -179°; C3-O4-C5-C6 -179°; C9-C10-N11-O12 -180° | 0.00
3: C1-N2-C3-O4 -62°; N2-C3-O4-C5 178°; C3-O4-C5-C6 1°; C9-C10-N11-O12 0° | 0.33
4: C1-N2-C3-O4 -76°; N2-C3-O4-C5 -71°; C3-O4-C5-C6 -178°; C9-C10-N11-O12 0° | 1.74
5: C1-N2-C3-O4 -74°; N2-C3-O4-C5 -73°; C3-O4-C5-C6 5°; C9-C10-N11-O12 0° | 2.12

### CNCOc1cc(C(=O)O)nnc1NC(=O)c1nc(C(F)F)cs1

1: C1-N2-C3-O4 64°; N2-C3-O4-C5 -121°; C3-O4-C5-C6 39°; C6-C7-C8-O9 -1°; C7-C8-O10-H32 0°; hydrogen bond O10-H···N11 1.99 Å | 0.00
2: C1-N2-C3-O4 57°; N2-C3-O4-C5 70°; C3-O4-C5-C6 10°; C6-C7-C8-O9 -1°; C7-C8-O10-H32 0°; hydrogen bond O10-H···N11 1.98 Å | 0.31
3: C1-N2-C3-O4 -158°; N2-C3-O4-C5 69°; C3-O4-C5-C6 2°; C6-C7-C8-O9 0°; C7-C8-O10-H32 0°; hydrogen bond O10-H···N11 1.98 Å | 1.91
4: C1-N2-C3-O4 -61°; N2-C3-O4-C5 125°; C3-O4-C5-C6 -102°; C6-C7-C8-O9 0°; C7-C8-O10-H32 0°; hydrogen bond O10-H···N11 1.99 Å | 4.59
5: C1-N2-C3-O4 -88°; N2-C3-O4-C5 177°; C3-O4-C5-C6 2°; C6-C7-C8-O9 0°; C7-C8-O10-H32 0°; hydrogen bond O10-H···N11 1.99 Å | 6.11

### CNCOc1cc(P(C)C)cc(B(O)O)c1CNc1ccccc1

1: C1-N2-C3-O4 -60°; N2-C3-O4-C5 163°; C3-O4-C5-C6 17°; C6-C7-P8-C9 -71°; C11-C12-B13-O14 29° | 0.00
2: C1-N2-C3-O4 -55°; N2-C3-O4-C5 -65°; C3-O4-C5-C6 -17°; C6-C7-P8-C9 -75°; C11-C12-B13-O14 -10°; hydrogen bond N18-H···O15 2.16 Å | 7.40
3: C1-N2-C3-O4 -179°; N2-C3-O4-C5 -171°; C3-O4-C5-C6 -17°; C6-C7-P8-C9 -72°; C11-C12-B13-O14 -39° | 8.18
4: C1-N2-C3-O4 -179°; N2-C3-O4-C5 -85°; C3-O4-C5-C6 25°; C6-C7-P8-C9 -14°; C11-C12-B13-O14 172°; hydrogen bond N18-H···O14 2.16 Å | 10.16
5: C1-N2-C3-O4 -80°; N2-C3-O4-C5 175°; C3-O4-C5-C6 -76°; C6-C7-P8-C9 70°; C11-C12-B13-O14 -18° | 12.84

### CNCOc1ccccc1CN

1: C1-N2-C3-O4 62°; N2-C3-O4-C5 -176°; C3-O4-C5-C6 -4°; C9-C10-C11-N12 -111°; C10-C11-N12-H25 -59° | 0.00
2: C1-N2-C3-O4 65°; N2-C3-O4-C5 95°; C3-O4-C5-C6 76°; C9-C10-C11-N12 -88°; C10-C11-N12-H25 59°; hydrogen bond N2-H···N12 2.25 Å | 0.94
3: C1-N2-C3-O4 -61°; N2-C3-O4-C5 178°; C3-O4-C5-C6 1°; C9-C10-C11-N12 8°; C10-C11-N12-H25 -174° | 1.23
4: C1-N2-C3-O4 61°; N2-C3-O4-C5 -170°; C3-O4-C5-C6 -64°; C9-C10-C11-N12 -112°; C10-C11-N12-H25 59° | 1.65

### CNCOc1cn[nH]n1

1: C1-N2-C3-O4 57°; N2-C3-O4-C5 70°; C3-O4-C5-C6 177° | 0.00
2: C1-N2-C3-O4 63°; N2-C3-O4-C5 -178°; C3-O4-C5-C6 -179° | 1.41
3: C1-N2-C3-O4 56°; N2-C3-O4-C5 70°; C3-O4-C5-C6 14° | 3.30
4: C1-N2-C3-O4 62°; N2-C3-O4-C5 -179°; C3-O4-C5-C6 1° | 3.49
5: C1-N2-C3-O4 -159°; N2-C3-O4-C5 -72°; C3-O4-C5-C6 -175° | 4.42

17
CNCOc1cn[nH]n1 conformer 1, 0.00 kcal/mol
C 2.3625 -0.3066 0.5899
N 1.2977 -1.2490 0.2845
C 0.1489 -1.1307 1.0983
O -0.4819 0.1839 1.1111
C -1.0897 0.5332 -0.0248
C -1.8109 1.7189 -0.2475
N -2.2720 1.6924 -1.4950
N -1.8309 0.5444 -1.9663
N -1.1066 -0.2041 -1.1316
H 2.0738 0.7396 0.4556
H 3.2184 -0.5177 -0.0463
H 2.6712 -0.4429 1.6259
H 1.0392 -1.2173 -0.6906
H 0.4131 -1.2759 2.1419
H -0.5994 -1.8544 0.7827
H -2.0082 2.5402 0.4149
H -2.0252 0.2459 -2.9028

17
CNCOc1cn[nH]n1 conformer 2, 1.41 kcal/mol
C -0.6095 -2.2441 1.6229
N 0.5628 -2.0854 0.7733
C 0.4486 -1.0766 -0.2044
O 0.2866 0.2259 0.4276
C 0.1271 1.2464 -0.4186
C -0.0338 2.5990 -0.0715
N -0.1598 3.2986 -1.1957
N -0.0747 2.3852 -2.1417
N 0.0993 1.1244 -1.7412
H -0.8443 -1.3564 2.2140
H -0.4522 -3.0849 2.2936
H -1.4676 -2.4736 0.9927
H 1.3989 -1.9548 1.3240
H -0.4253 -1.2534 -0.8308
H 1.3410 -1.0369 -0.8260
H -0.0597 3.0651 0.8951
H -0.1375 2.6215 -3.1134

17
CNCOc1cn[nH]n1 conformer 3, 3.30 kcal/mol
C 1.4098 0.9899 1.7184
N 1.6209 0.6005 0.3302
C 1.3469 -0.7632 0.0580
O 0.0175 -1.2119 0.4075
C -0.9589 -0.7199 -0.3658
C -0.9194 -0.0523 -1.6047
N -2.1761 0.2047 -1.9752
N -2.8897 -0.2940 -0.9898
N -2.2249 -0.8584 0.0123
H 0.3751 0.8776 2.0501
H 1.7143 2.0252 1.8486
H 2.0395 0.3695 2.3548
H 1.1213 1.2119 -0.2987
H 1.9866 -1.3933 0.6693
H 1.5224 -0.9723 -0.9970
H -0.0935 0.2378 -2.2274
H -3.8917 -0.2519 -0.9907

17
CNCOc1cn[nH]n1 conformer 4, 3.49 kcal/mol
C 0.7562 -2.7166 0.3394
N 0.0438 -1.8662 1.2847
C 0.0940 -0.4898 0.9850
O -0.5293 -0.2160 -0.2920
C -0.4940 1.0721 -0.6544
C 0.0653 2.1956 -0.0187
N -0.1682 3.2617 -0.7888
N -0.8268 2.7593 -1.8098
N -1.0593 1.4514 -1.7956
H 0.3615 -2.6642 -0.6769
H 0.7133 -3.7458 0.6861
H 1.8022 -2.4132 0.3181
H -0.9128 -2.1686 1.3986
H -0.4333 0.0809 1.7508
H 1.1359 -0.1653 0.9304
H 0.5986 2.2890 0.9085
H -1.1471 3.3357 -2.5653